Computed proton affinities (isolated molecules, 298.15 K, ±0.6 kcal/mol)

Cc1cccc(C(C)C2CCCOCC2)c1S(N)(=O)=O:

ion formed	atom	proton affinity (kcal/mol)
Cc1cccc(C(C)C2CCC[OH+]CC2)c1S(N)(=O)=O	O	211.1
Cc1cccc(C(C)C2CCCOCC2)c1S(N)(=O)=[OH+]	O	205.3

SC1CCOCC1:

ion formed	atom	proton affinity (kcal/mol)
SC1CC[OH+]CC1	O	195.6
[SH2+]C1CCOCC1	S	190.8

Cc1ccc(CC(=O)CC(O)C(F)F)cc1:

ion formed	atom	proton affinity (kcal/mol)
Cc1ccc(CC(=[OH+])CC(O)C(F)F)cc1	O	206.8

COc1nccnc1C(F)F:

ion formed	atom	proton affinity (kcal/mol)
COc1ncc[nH+]c1C(F)F	N	211.1
COc1[nH+]ccnc1C(F)F	N	205.0
C[OH+]c1nccnc1C(F)F	O	181.2